**Calculated bond lengths and angles of CSCC(=O)/C=C\CS(C)(=O)=O (gas phase, atoms numbered as in the SMILES, hydrogens last)**

| bond | length (Å) |
| --- | --- |
| C1-S2 | 1.801 |
| S2-C3 | 1.810 |
| C3-C4 | 1.508 |
| C4=O5 | 1.219 |
| C4-C6 | 1.482 |
| C6=C7 | 1.341 |
| C7-C8 | 1.491 |
| C8-S9 | 1.788 |
| S9-C10 | 1.764 |
| S9=O11 | 1.432 |
| S9=O12 | 1.435 |

| angle | value (degrees) |
| --- | --- |
| C1-S2-C3 | 99.4 |
| S2-C3-C4 | 108.0 |
| C3-C4-O5 | 120.4 |
| C3-C4-C6 | 115.8 |
| O5-C4-C6 | 123.7 |
| C4-C6-C7 | 125.6 |
| C6-C7-C8 | 126.8 |
| C7-C8-S9 | 111.6 |
| C8-S9-C10 | 104.0 |
| C8-S9-O11 | 107.3 |
| C8-S9-O12 | 107.7 |
| C10-S9-O11 | 108.3 |
| C10-S9-O12 | 108.4 |
| O11-S9-O12 | 120.1 |